# Bond dissociation enthalpy by substituent, computed (gas phase, 298.15 K, ±0.6 kcal/mol)

{"substituent": "benzyl", "molecule": "C[Si](C)(C)C(O)CCc1ccccc1", "product": "[CH3] + C[Si](C)C(O)CCc1ccccc1", "bond_dissociation_enthalpy_kcal_per_mol": 92.7}
{"substituent": "chloromethyl", "molecule": "C[Si](C)(C)C(O)CCCl", "product": "[CH3] + C[Si](C)C(O)CCCl", "bond_dissociation_enthalpy_kcal_per_mol": 92.7}
{"substituent": "methoxycarbonyl", "molecule": "COC(=O)CC(O)[Si](C)(C)C", "product": "COC(=O)CC(O)[Si](C)C + [CH3]", "bond_dissociation_enthalpy_kcal_per_mol": 93.0}
{"substituent": "amino", "molecule": "C[Si](C)(C)C(O)CN", "product": "[CH3] + C[Si](C)C(O)CN", "bond_dissociation_enthalpy_kcal_per_mol": 92.8}
{"substituent": "methoxy", "molecule": "COCC(O)[Si](C)(C)C", "product": "COCC(O)[Si](C)C + [CH3]", "bond_dissociation_enthalpy_kcal_per_mol": 92.9}
{"substituent": "4-methoxyphenyl", "molecule": "COc1ccc(CC(O)[Si](C)(C)C)cc1", "product": "COc1ccc(CC(O)[Si](C)C)cc1 + [CH3]", "bond_dissociation_enthalpy_kcal_per_mol": 93.3}
{"substituent": "cyclobutyl", "molecule": "C[Si](C)(C)C(O)CC1CCC1", "product": "[CH3] + C[Si](C)C(O)CC1CCC1", "bond_dissociation_enthalpy_kcal_per_mol": 92.9}
{"substituent": "dimethylphosphino", "molecule": "CP(C)CC(O)[Si](C)(C)C", "product": "C[Si](C)C(O)CP(C)C + [CH3]", "bond_dissociation_enthalpy_kcal_per_mol": 93.0}
{"substituent": "isopropyl", "molecule": "CC(C)CC(O)[Si](C)(C)C", "product": "CC(C)CC(O)[Si](C)C + [CH3]", "bond_dissociation_enthalpy_kcal_per_mol": 93.1}
{"substituent": "carboxymethyl", "molecule": "C[Si](C)(C)C(O)CCC(=O)O", "product": "[CH3] + C[Si](C)C(O)CCC(=O)O", "bond_dissociation_enthalpy_kcal_per_mol": 93.3}
{"substituent": "cyano", "molecule": "C[Si](C)(C)C(O)CC#N", "product": "[CH3] + C[Si](C)C(O)CC#N", "bond_dissociation_enthalpy_kcal_per_mol": 93.6}
{"substituent": "4-nitrophenyl", "molecule": "C[Si](C)(C)C(O)Cc1ccc([N+](=O)[O-])cc1", "product": "[CH3] + C[Si](C)C(O)Cc1ccc([N+](=O)[O-])cc1", "bond_dissociation_enthalpy_kcal_per_mol": 93.1}
{"substituent": "trifluoromethoxy", "molecule": "C[Si](C)(C)C(O)COC(F)(F)F", "product": "[CH3] + C[Si](C)C(O)COC(F)(F)F", "bond_dissociation_enthalpy_kcal_per_mol": 93.2}
{"substituent": "4-methylphenyl", "molecule": "Cc1ccc(CC(O)[Si](C)(C)C)cc1", "product": "Cc1ccc(CC(O)[Si](C)C)cc1 + [CH3]", "bond_dissociation_enthalpy_kcal_per_mol": 93.0}
{"substituent": "dihydroxyboryl", "molecule": "C[Si](C)(C)C(O)CB(O)O", "product": "[CH3] + C[Si](C)C(O)CB(O)O", "bond_dissociation_enthalpy_kcal_per_mol": 92.5}
{"substituent": "2-furyl", "molecule": "C[Si](C)(C)C(O)Cc1ccco1", "product": "[CH3] + C[Si](C)C(O)Cc1ccco1", "bond_dissociation_enthalpy_kcal_per_mol": 92.7}
{"substituent": "vinyl", "molecule": "C=CCC(O)[Si](C)(C)C", "product": "C=CCC(O)[Si](C)C + [CH3]", "bond_dissociation_enthalpy_kcal_per_mol": 93.4}
{"substituent": "ethynyl", "molecule": "C#CCC(O)[Si](C)(C)C", "product": "C#CCC(O)[Si](C)C + [CH3]", "bond_dissociation_enthalpy_kcal_per_mol": 93.4}
{"substituent": "2-oxopropyl", "molecule": "CC(=O)CCC(O)[Si](C)(C)C", "product": "CC(=O)CCC(O)[Si](C)C + [CH3]", "bond_dissociation_enthalpy_kcal_per_mol": 92.4}
{"substituent": "carboxy", "molecule": "C[Si](C)(C)C(O)CC(=O)O", "product": "[CH3] + C[Si](C)C(O)CC(=O)O", "bond_dissociation_enthalpy_kcal_per_mol": 93.9}